## Vibrations (calculated, isolated molecules, harmonic)

### N[C@H](Cl)C(=O)OCS, C3H6ClNO2S

Vibrational wavenumbers, cm⁻¹: 49, 60, 112, 199, 227, 289, 306, 347, 377, 411, 511, 613, 697, 742, 781, 813, 816, 904, 987, 1085, 1136, 1223, 1232, 1303, 1311, 1368, 1453, 1476, 1650, 1804, 2715, 3112, 3160, 3186, 3532, 3635
Zero-point energy: 62.4 kcal/mol
Entropy at 298.15 K (vibrations below 60 cm^-1 counted as 60): 401.0 J/(mol K)
Rotational constants (GHz): 2.501, 0.811, 0.706

### NS(=O)(=O)c1n[nH]cc1NO, C3H6N4O3S

Vibrational wavenumbers, cm⁻¹: 33, 104, 135, 144, 212, 262, 274, 336, 353, 357, 409, 456, 504, 536, 561, 597, 648, 682, 709, 729, 787, 891, 912, 963, 1048, 1083, 1102, 1130, 1198, 1247, 1340, 1386, 1394, 1399, 1427, 1488, 1538, 1599, 1630, 3295, 3507, 3532, 3645, 3681, 3826
Zero-point energy: 75.9 kcal/mol
Entropy at 298.15 K (vibrations below 60 cm^-1 counted as 60): 419.8 J/(mol K)
Rotational constants (GHz): 1.574, 0.814, 0.605